Calculated conformers of C=C[C@@H](CCO)OC/C=C/c1ccc(C#N)cc1 (isolated molecules, atoms numbered as in the SMILES, hydrogens last, machine-learned potential, ±0.1 kcal/mol):

conformer  shape                                                                                                                    ΔE (kcal/mol)
1          C1-C2-C3-C4 114°; C2-C3-C4-C5 167°; C3-C4-C5-O6 49°; C4-C5-O6-H27 -77°; C2-C3-O7-C8 65°                                  0.00
2          C1-C2-C3-C4 111°; C2-C3-C4-C5 179°; C3-C4-C5-O6 -76°; C4-C5-O6-H27 48°; C2-C3-O7-C8 64°; hydrogen bond O6-H···O7 1.99 Å  0.26
3          C1-C2-C3-C4 118°; C2-C3-C4-C5 169°; C3-C4-C5-O6 46°; C4-C5-O6-H27 -81°; C2-C3-O7-C8 76°                                  0.71
4          C1-C2-C3-C4 119°; C2-C3-C4-C5 -176°; C3-C4-C5-O6 -180°; C4-C5-O6-H27 -61°; C2-C3-O7-C8 71°                               1.74
5          C1-C2-C3-C4 120°; C2-C3-C4-C5 -62°; C3-C4-C5-O6 -175°; C4-C5-O6-H27 -64°; C2-C3-O7-C8 69°                                1.75